## Computed conformers (isolated molecules, atoms numbered as in the SMILES, hydrogens last, machine-learned potential, ±0.1 kcal/mol)

### O=C(OCc1ccccc1)c1cccc(Br)c1

conformer: shape | relative energy (kcal/mol)
1: O1-C2-O3-C4 -3°; C2-O3-C4-C5 -87°; O3-C4-C5-C6 -86°; O1-C2-C11-C12 -2° | 0.00
2: O1-C2-O3-C4 2°; C2-O3-C4-C5 88°; O3-C4-C5-C6 -91°; O1-C2-C11-C12 -177° | 0.13
3: O1-C2-O3-C4 0°; C2-O3-C4-C5 180°; O3-C4-C5-C6 -89°; O1-C2-C11-C12 0° | 0.41
4: O1-C2-O3-C4 1°; C2-O3-C4-C5 178°; O3-C4-C5-C6 121°; O1-C2-C11-C12 0° | 0.50
5: O1-C2-O3-C4 0°; C2-O3-C4-C5 180°; O3-C4-C5-C6 -89°; O1-C2-C11-C12 -179° | 0.51

### O=C(OCc1ccccc1)c1cccc(CO)c1

1: O1-C2-O3-C4 -2°; C2-O3-C4-C5 -87°; O3-C4-C5-C6 -85°; O1-C2-C11-C12 178°; C14-C15-C16-O17 48° | 0.00
2: O1-C2-O3-C4 -3°; C2-O3-C4-C5 -87°; O3-C4-C5-C6 94°; O1-C2-C11-C12 -2°; C14-C15-C16-O17 131° | 0.21
3: O1-C2-O3-C4 0°; C2-O3-C4-C5 -179°; O3-C4-C5-C6 -93°; O1-C2-C11-C12 178°; C14-C15-C16-O17 -48° | 0.39
4: O1-C2-O3-C4 0°; C2-O3-C4-C5 179°; O3-C4-C5-C6 -85°; O1-C2-C11-C12 -2°; C14-C15-C16-O17 -48° | 0.44
5: O1-C2-O3-C4 -2°; C2-O3-C4-C5 -86°; O3-C4-C5-C6 95°; O1-C2-C11-C12 180°; C14-C15-C16-O17 1° | 0.69

### O=C(OCc1ccccc1)c1cccc(Cl)c1

1: O1-C2-O3-C4 -3°; C2-O3-C4-C5 -87°; O3-C4-C5-C6 -87°; O1-C2-C11-C12 -2° | 0.00
2: O1-C2-O3-C4 -2°; C2-O3-C4-C5 -88°; O3-C4-C5-C6 -88°; O1-C2-C11-C12 177° | 0.11
3: O1-C2-O3-C4 0°; C2-O3-C4-C5 180°; O3-C4-C5-C6 89°; O1-C2-C11-C12 0° | 0.41
4: O1-C2-O3-C4 0°; C2-O3-C4-C5 179°; O3-C4-C5-C6 -85°; O1-C2-C11-C12 -179° | 0.49
5: O1-C2-O3-C4 -1°; C2-O3-C4-C5 -179°; O3-C4-C5-C6 -122°; O1-C2-C11-C12 2° | 0.51

### O=C(OCc1ccccc1)c1cccc(O)c1

1: O1-C2-O3-C4 -2°; C2-O3-C4-C5 -88°; O3-C4-C5-C6 92°; O1-C2-C11-C12 178°; C14-C15-O16-H28 -179° | 0.00
2: O1-C2-O3-C4 -4°; C2-O3-C4-C5 -81°; O3-C4-C5-C6 -75°; O1-C2-C11-C12 -179°; C14-C15-O16-H28 -180° | 0.03
3: O1-C2-O3-C4 0°; C2-O3-C4-C5 -178°; O3-C4-C5-C6 -96°; O1-C2-C11-C12 -179°; C14-C15-O16-H28 -180° | 0.38
4: O1-C2-O3-C4 0°; C2-O3-C4-C5 179°; O3-C4-C5-C6 -88°; O1-C2-C11-C12 0°; C14-C15-O16-H28 180° | 0.56
5: O1-C2-O3-C4 1°; C2-O3-C4-C5 175°; O3-C4-C5-C6 -70°; O1-C2-C11-C12 -2°; C14-C15-O16-H28 179° | 0.62

### O=C(OCc1ccccc1)c1cccc(S)c1

1: O1-C2-O3-C4 3°; C2-O3-C4-C5 86°; O3-C4-C5-C6 -96°; O1-C2-C11-C12 -177°; C14-C15-S16-H28 177° | 0.00
2: O1-C2-O3-C4 -2°; C2-O3-C4-C5 -89°; O3-C4-C5-C6 -90°; O1-C2-C11-C12 -5°; C14-C15-S16-H28 173° | 0.16
3: O1-C2-O3-C4 -2°; C2-O3-C4-C5 -87°; O3-C4-C5-C6 96°; O1-C2-C11-C12 -3°; C14-C15-S16-H28 -1° | 0.20
4: O1-C2-O3-C4 0°; C2-O3-C4-C5 -179°; O3-C4-C5-C6 -92°; O1-C2-C11-C12 179°; C14-C15-S16-H28 178° | 0.38
5: O1-C2-O3-C4 0°; C2-O3-C4-C5 -180°; O3-C4-C5-C6 -95°; O1-C2-C11-C12 1°; C14-C15-S16-H28 -178° | 0.43

### O=CCOC(=O)c1cccc(-c2ccccc2)c1

1: O1-C2-C3-O4 -176°; C2-C3-O4-C5 68°; C3-O4-C5-O6 -2°; O4-C5-C7-C8 -3°; C10-C11-C12-C13 -143° | 0.00
2: O1-C2-C3-O4 -176°; C2-C3-O4-C5 69°; C3-O4-C5-O6 -2°; O4-C5-C7-C8 178°; C10-C11-C12-C13 142° | 0.02
3: O1-C2-C3-O4 -3°; C2-C3-O4-C5 -75°; C3-O4-C5-O6 -5°; O4-C5-C7-C8 178°; C10-C11-C12-C13 -39° | 0.09
4: O1-C2-C3-O4 -2°; C2-C3-O4-C5 -75°; C3-O4-C5-O6 -6°; O4-C5-C7-C8 -2°; C10-C11-C12-C13 141° | 0.17
5: O1-C2-C3-O4 -1°; C2-C3-O4-C5 -74°; C3-O4-C5-O6 -6°; O4-C5-C7-C8 178°; C10-C11-C12-C13 -142° | 0.19